Geometry and vibrations of C=C[C@@H](OC(=O)CCC(C)=O)c1ccccc1, C14H16O3, computed (isolated molecules, Å, at the energy minimum):

33
C=C[C@@H](OC(=O)CCC(C)=O)c1ccccc1 C14H16O3
H 0.138 -1.972 -1.866
C 2.764 0.394 2.026
C -0.910 -1.685 -1.894
H -1.176 -1.477 -2.931
H 1.156 -0.551 0.964
H 3.087 -0.526 2.492
C 0.023 1.542 -0.335
H -0.881 1.541 0.273
C -1.088 -0.406 -1.115
C -1.801 -2.774 -1.329
H 1.583 3.669 0.365
H -1.110 4.296 -2.121
C 3.435 1.584 2.289
H 0.789 2.747 -2.011
C -1.076 3.501 -1.390
H -1.913 3.407 -0.711
C 1.914 2.748 0.826
O -0.481 -2.604 0.645
H -1.921 -4.335 1.783
C -0.046 2.661 -1.325
O 0.053 0.296 -1.073
H -2.468 -4.988 0.215
C -1.440 -3.109 0.102
H -1.724 -3.687 -1.924
H -2.848 -2.469 -1.354
C 1.673 0.378 1.165
C 1.244 1.558 0.555
H 4.285 1.593 2.957
H 3.520 3.692 1.890
H -3.321 -3.636 0.940
O -2.127 -0.063 -0.610
C -2.336 -4.086 0.812
C 3.006 2.762 1.690

Frequencies (harmonic, cm-1): 13, 32, 35, 37, 58, 77, 94, 104, 111, 182, 207, 244, 270, 296, 320, 340, 408, 411, 439, 461, 474, 502, 592, 610, 626, 630, 682, 705, 712, 756, 779, 836, 867, 879, 934, 944, 950, 958, 967, 996, 999, 1010, 1015, 1018, 1021, 1047, 1053, 1094, 1106, 1172, 1177, 1187, 1207, 1211, 1240, 1252, 1264, 1309, 1316, 1333, 1354, 1367, 1383, 1403, 1417, 1448, 1465, 1469, 1474, 1486, 1487, 1535, 1632, 1654, 1695, 1772, 1785, 3043, 3050, 3068, 3085, 3094, 3116, 3138, 3146, 3164, 3164, 3178, 3184, 3192, 3198, 3207, 3241
Zero-point energy: 709.8 kJ/mol
Entropy at 298.15 K (vibrations below 60 cm^-1 counted as 60): 560.8 J/(mol K)
Rotational constants (GHz): 0.704, 0.292, 0.221